**Reaction energies (calculated, isolated molecules, 298.15 K, ±0.7 kcal/mol)**

reaction	reaction enthalpy (kcal/mol)	Gibbs energy of reaction (kcal/mol)
O=C(CO)Cc1ccco1 + NO = OCC(Cc1ccco1)=NO + O	-8.9	-6.9
O=C(CO)Cc1ccco1 + C#N = N#CC(O)(CO)Cc1ccco1	-12.0	-0.1